# Computed vibrations (isolated molecules, harmonic)

## CP(C)N1NC[C@@H]2C[C@H](S(N)(=O)=O)CCC[C@@H]21, C10H22N3O2PS

Frequencies (harmonic, cm-1): 20, 47, 64, 80, 103, 141, 154, 159, 194, 206, 214, 235, 240, 246, 269, 277, 293, 326, 337, 357, 386, 424, 450, 460, 481, 497, 520, 560, 572, 656, 685, 715, 724, 736, 767, 816, 827, 857, 862, 883, 889, 898, 921, 926, 952, 967, 980, 986, 1020, 1043, 1059, 1079, 1088, 1095, 1104, 1130, 1152, 1167, 1184, 1198, 1227, 1245, 1246, 1277, 1294, 1300, 1316, 1317, 1335, 1340, 1353, 1366, 1379, 1385, 1398, 1400, 1403, 1409, 1458, 1462, 1471, 1473, 1486, 1492, 1496, 1499, 1501, 1515, 1594, 2986, 3022, 3025, 3027, 3032, 3036, 3037, 3043, 3048, 3059, 3078, 3084, 3094, 3103, 3110, 3115, 3120, 3123, 3133, 3459, 3537, 3649
Zero-point energy: 210.2 kcal/mol
Entropy at 298.15 K (vibrations below 60 cm^-1 counted as 60): 570.1 J/(mol K)
Rotational constants (GHz): 0.975, 0.179, 0.168

## CP(C)N1NC[C@@H]2C[C@H](S(N)(=O)=O)CCC[C@H]21, C10H22N3O2PS

Frequencies (harmonic, cm-1): 29, 46, 58, 86, 91, 137, 154, 176, 193, 205, 214, 216, 234, 252, 266, 276, 279, 301, 314, 373, 392, 425, 432, 460, 479, 510, 514, 539, 574, 636, 661, 685, 721, 727, 787, 812, 826, 850, 863, 871, 890, 899, 919, 934, 941, 967, 985, 1007, 1048, 1059, 1076, 1083, 1088, 1094, 1115, 1129, 1156, 1170, 1178, 1209, 1217, 1252, 1263, 1282, 1299, 1300, 1306, 1318, 1332, 1338, 1355, 1366, 1375, 1388, 1395, 1402, 1408, 1412, 1458, 1462, 1470, 1472, 1486, 1493, 1496, 1502, 1509, 1510, 1593, 2985, 3012, 3025, 3026, 3032, 3032, 3034, 3038, 3040, 3051, 3076, 3092, 3093, 3104, 3110, 3115, 3120, 3123, 3134, 3460, 3538, 3650
Zero-point energy: 210.1 kcal/mol
Entropy at 298.15 K (vibrations below 60 cm^-1 counted as 60): 573.0 J/(mol K)
Rotational constants (GHz): 0.849, 0.188, 0.179

## COC(Cl)(CCC(C)=O)OC, C7H13ClO3

Frequencies (harmonic, cm-1): 24, 52, 89, 92, 119, 128, 137, 183, 198, 204, 242, 282, 326, 358, 371, 411, 473, 541, 562, 604, 640, 759, 826, 873, 948, 966, 1041, 1086, 1101, 1112, 1167, 1185, 1188, 1197, 1204, 1220, 1244, 1297, 1334, 1338, 1397, 1422, 1465, 1477, 1478, 1480, 1484, 1487, 1501, 1512, 1518, 1519, 1772, 3044, 3044, 3050, 3057, 3065, 3092, 3117, 3122, 3139, 3142, 3164, 3164, 3168
Zero-point energy: 124.4 kcal/mol
Entropy at 298.15 K (vibrations below 60 cm^-1 counted as 60): 486.7 J/(mol K)
Rotational constants (GHz): 1.440, 0.519, 0.483

## O=CC(=O)/C=C/[C@@H](O)[SiH3], C5H8O3Si

Frequencies (harmonic, cm-1): 33, 80, 104, 110, 146, 158, 208, 253, 264, 282, 347, 502, 523, 565, 624, 644, 692, 753, 871, 910, 929, 955, 959, 971, 1008, 1021, 1128, 1163, 1192, 1239, 1316, 1350, 1364, 1388, 1671, 1730, 1771, 2243, 2261, 2282, 2976, 2983, 3156, 3227, 3843
Zero-point energy: 74.6 kcal/mol
Entropy at 298.15 K (vibrations below 60 cm^-1 counted as 60): 434.5 J/(mol K)
Rotational constants (GHz): 2.656, 0.608, 0.540